Deprotonation enthalpies, calculated (gas phase, 298.15 K, machine-learned potential, ±0.02 eV)

COC(=O)C(C)C(=O)O

{"ion_formed": "COC(=O)[C-](C)C(=O)O", "atom": "C", "deprotonation_enthalpy_ev": 14.592}
{"ion_formed": "COC(=O)C(C)C(=O)[O-]", "atom": "O", "deprotonation_enthalpy_ev": 14.613}

COc1cc(C(=O)O)[nH]n1

{"ion_formed": "COc1cc(C(=O)[O-])[nH]n1", "atom": "O", "deprotonation_enthalpy_ev": 14.411}
{"ion_formed": "COc1cc(C(=O)O)[n-]n1", "atom": "N", "deprotonation_enthalpy_ev": 14.876}

C#Cc1cc(C(C)=O)on1

{"ion_formed": "C#Cc1cc(C([CH2-])=O)on1", "atom": "C", "deprotonation_enthalpy_ev": 15.211}
{"ion_formed": "[C-]#Cc1cc(C(C)=O)on1", "atom": "C", "deprotonation_enthalpy_ev": 15.633}

O=C(C=CC(O)c1ccncc1)C(F)F

{"ion_formed": "O=C(C=CC(O)c1ccncc1)[C-](F)F", "atom": "C", "deprotonation_enthalpy_ev": 14.854}
{"ion_formed": "O=C(C=CC([O-])c1ccncc1)C(F)F", "atom": "O", "deprotonation_enthalpy_ev": 15.071}

O=C(O)CC1CC1C1CO1

{"ion_formed": "O=C([O-])CC1CC1C1CO1", "atom": "O", "deprotonation_enthalpy_ev": 14.805}
{"ion_formed": "O=C(O)[CH-]C1CC1C1CO1", "atom": "C", "deprotonation_enthalpy_ev": 15.782}

CC(=O)OCc1ccc(Cl)cc1

{"ion_formed": "[CH2-]C(=O)OCc1ccc(Cl)cc1", "atom": "C", "deprotonation_enthalpy_ev": 15.834}